# Bond dissociation enthalpies, computed (gas phase, 298.15 K, some bonds left out, ±2 kJ/mol)

## OC1CN(Cc2ccccc2)CCO1

| bond | radicals formed | bond dissociation enthalpy (kJ/mol) |
| --- | --- | --- |
| C-N | OC1C[N]CCO1 + [CH2]c1ccccc1 | 296 |
| C-H | OC1CN([CH]c2ccccc2)CCO1 + [H] | 357 |
| C-H | OC1[CH]N(Cc2ccccc2)CCO1 + [H] | 392 |
| C-H | OC1CN(Cc2ccccc2)[CH]CO1 + [H] | 396 |
| C-H | O[C]1CN(Cc2ccccc2)CCO1 + [H] | 400 |
| C-H | OC1CN(Cc2ccccc2)C[CH]O1 + [H] | 404 |
| C-C | [CH2]N1CCOC(O)C1 + [c]1ccccc1 | 405 |
| C-O | [OH] + [CH]1CN(Cc2ccccc2)CCO1 | 420 |
| O-H | [O]C1CN(Cc2ccccc2)CCO1 + [H] | 448 |
| C-H | OC1CN(Cc2c[c]ccc2)CCO1 + [H] | 471 |
| C-H | OC1CN(Cc2cc[c]cc2)CCO1 + [H] | 472 |
| C-H | OC1CN(Cc2[c]cccc2)CCO1 + [H] | 473 |

## OC1CN(Cl)CCO1

| bond | radicals formed | bond dissociation enthalpy (kJ/mol) |
| --- | --- | --- |
| Cl-N | OC1C[N]CCO1 + [Cl] | 246 |
| C-H | O[C]1CN(Cl)CCO1 + [H] | 399 |
| C-O | [OH] + ClN1C[CH]OCC1 | 416 |
| C-H | OC1CN(Cl)C[CH]O1 + [H] | 416 |
| O-H | [O]C1CN(Cl)CCO1 + [H] | 440 |

## OC1CN(c2ccccc2)CCO1

| bond | radicals formed | bond dissociation enthalpy (kJ/mol) |
| --- | --- | --- |
| C-H | OC1CN(c2ccccc2)[CH]CO1 + [H] | 385 |
| C-H | OC1[CH]N(c2ccccc2)CCO1 + [H] | 395 |
| C-H | O[C]1CN(c2ccccc2)CCO1 + [H] | 400 |
| C-N | OC1C[N]CCO1 + [c]1ccccc1 | 403 |
| C-H | OC1CN(c2ccccc2)C[CH]O1 + [H] | 404 |
| C-O | [OH] + [CH]1CN(c2ccccc2)CCO1 | 420 |
| O-H | [O]C1CN(c2ccccc2)CCO1 + [H] | 448 |
| C-H | OC1CN(c2[c]cccc2)CCO1 + [H] | 468 |
| C-H | OC1CN(c2c[c]ccc2)CCO1 + [H] | 470 |
| C-H | OC1CN(c2cc[c]cc2)CCO1 + [H] | 475 |

## OCC1CN(C(F)(F)F)CCO1

| bond | radicals formed | bond dissociation enthalpy (kJ/mol) |
| --- | --- | --- |
| C-C | [CH2]O + FC(F)(F)N1C[CH]OCC1 | 365 |
| C-H | O[CH]C1CN(C(F)(F)F)CCO1 + [H] | 399 |
| C-O | [OH] + [CH2]C1CN(C(F)(F)F)CCO1 | 401 |
| C-H | OCC1[CH]N(C(F)(F)F)CCO1 + [H] | 402 |
| C-H | OCC1CN(C(F)(F)F)[CH]CO1 + [H] | 403 |
| C-N | OCC1C[N]CCO1 + F[C](F)F | 403 |
| C-H | OC[C]1CN(C(F)(F)F)CCO1 + [H] | 407 |
| C-H | OCC1CN(C(F)(F)F)C[CH]O1 + [H] | 409 |
| O-H | [O]CC1CN(C(F)(F)F)CCO1 + [H] | 446 |
| C-F | OCC1CN([C](F)F)CCO1 + [F] | 530 |

## OCC1CN(C2CC2)CCO1

| bond | radicals formed | bond dissociation enthalpy (kJ/mol) |
| --- | --- | --- |
| C-C | [CH2]O + [CH]1CN(C2CC2)CCO1 | 364 |
| C-N | OCC1C[N]CCO1 + [CH]1CC1 | 383 |
| C-H | O[CH]C1CN(C2CC2)CCO1 + [H] | 391 |
| C-H | OCC1[CH]N(C2CC2)CCO1 + [H] | 393 |
| C-H | OCC1CN(C2CC2)[CH]CO1 + [H] | 399 |
| C-O | [OH] + [CH2]C1CN(C2CC2)CCO1 | 401 |
| C-H | OC[C]1CN(C2CC2)CCO1 + [H] | 404 |
| C-H | OCC1CN(C2CC2)C[CH]O1 + [H] | 407 |
| C-H | OCC1CN([C]2CC2)CCO1 + [H] | 419 |
| O-H | [O]CC1CN(C2CC2)CCO1 + [H] | 444 |
| C-H | OCC1CN(C2[CH]C2)CCO1 + [H] | 457 |

## OCC1CN(Cl)CCO1

| bond | radicals formed | bond dissociation enthalpy (kJ/mol) |
| --- | --- | --- |
| Cl-N | OCC1C[N]CCO1 + [Cl] | 244 |
| C-C | [CH2]O + ClN1C[CH]OCC1 | 364 |
| C-H | O[CH]C1CN(Cl)CCO1 + [H] | 399 |
| C-O | [OH] + [CH2]C1CN(Cl)CCO1 | 401 |
| C-H | OC[C]1CN(Cl)CCO1 + [H] | 406 |
| C-H | OCC1CN(Cl)C[CH]O1 + [H] | 408 |
| O-H | [O]CC1CN(Cl)CCO1 + [H] | 449 |